Proton affinities, computed (isolated molecules, 298.15 K, ±2 kJ/mol)

C=Cc1cn[nH]c1

ion formed         atom  proton affinity (kJ/mol)
C=Cc1c[nH][nH+]c1  N     897.4

C=Cc1cn[nH]c1NCC

ion formed             atom  proton affinity (kJ/mol)
C=Cc1c[nH+][nH]c1NCC   N     955.6
C=Cc1cn[nH]c1[NH2+]CC  N     882.6

C=Cc1cnc(Br)nc1C(=O)Cc1nc2cnncc2[nH]1

ion formed                                 atom  proton affinity (kJ/mol)
C=Cc1cnc(Br)nc1C(=O)Cc1nc2c[nH+]ncc2[nH]1  N     984.7
C=Cc1cnc(Br)nc1C(=O)Cc1nc2cn[nH+]cc2[nH]1  N     979.3
C=Cc1cnc(Br)nc1C(=O)Cc1[nH]c2cnncc2[nH+]1  N     928.9
C=Cc1cnc(Br)[nH+]c1C(=O)Cc1nc2cnncc2[nH]1  N     908.6
C=Cc1c[nH+]c(Br)nc1C(=O)Cc1nc2cnncc2[nH]1  N     879.1

C=Cc1cnc(Cc2ccc(C(N)=O)s2)cn1

ion formed                         atom  proton affinity (kJ/mol)
C=Cc1c[nH+]c(Cc2ccc(C(N)=O)s2)cn1  N     928.3
C=Cc1cnc(Cc2ccc(C(N)=O)s2)c[nH+]1  N     917.0
C=Cc1cnc(Cc2ccc(C(N)=[OH+])s2)cn1  O     913.2

C=Cc1cnc(OCC)nc1C

ion formed             atom  proton affinity (kJ/mol)
C=Cc1c[nH+]c(OCC)nc1C  N     950.4
C=Cc1cnc(OCC)[nH+]c1C  N     949.0
C=Cc1cnc([OH+]CC)nc1C  O     812.1

C=Cc1cncc(OC2(C)c3occ(CC(C)=O)c3CC2C)c1

ion formed                                   atom  proton affinity (kJ/mol)
C=Cc1c[nH+]cc(OC2(C)c3occ(CC(C)=O)c3CC2C)c1  N     985.7

C=Cc1cnn[nH]1

ion formed         atom  proton affinity (kJ/mol)
C=Cc1c[nH+]n[nH]1  N     908.3
C=Cc1cn[nH+][nH]1  N     862.9

C=Cc1cnnc(O)n1

ion formed           atom  proton affinity (kJ/mol)
C=Cc1cn[nH+]c(O)n1   N     910.7
C=Cc1c[nH+]nc(O)n1   N     884.2
C=Cc1cnnc(O)[nH+]1   N     858.8
C=Cc1cnnc([OH2+])n1  O     709.7

C=Cc1cnoc1

ion formed      atom  proton affinity (kJ/mol)
C=Cc1c[nH+]oc1  N     852.3

C=Cc1cnoc1OC

ion formed        atom  proton affinity (kJ/mol)
C=Cc1c[nH+]oc1OC  N     885.7
C=Cc1cnoc1[OH+]C  O     710.9